# Bonds broken and formed, calculated (gas phase, 298.15 K, bond dissociation enthalpies in kJ/mol, ±2 kJ/mol)

NCCNc1cccc(O)c1 + hydrogen ([H][H]) → CNc1cccc(O)c1 + methylamine (CN)
Broken: C-C in NCCNc1cccc(O)c1 316.0, H-H in hydrogen ([H][H]) 435.4
Formed: C-H in CNc1cccc(O)c1 381.9, C-H in methylamine (CN) 387.8
ΔH = 751.4 - 769.7 = -18.3 kJ/mol